**Conformers, computed (gas phase, atoms numbered as in the SMILES, hydrogens last, machine-learned potential, ±0.1 kcal/mol)**

**NC(=O)[C@H]1C(=O)N[C@H]1[C@H]1CO1**

conformer	shape	ΔE (kcal/mol)
1	H12-N1-C2-O3 0°; N1-C2-C4-C5 33°; N7-C8-C9-C10 -148°; hydrogen bond N1-H···O6 2.21 Å	0.00
2	H12-N1-C2-O3 172°; N1-C2-C4-C5 32°; N7-C8-C9-C10 -28°; hydrogen bond N1-H···O6 2.24 Å	0.84

**NC(=O)[C@H]1C(=O)N[C@@H]1[C@H]1CO1**

conformer	shape	ΔE (kcal/mol)
1	H12-N1-C2-O3 2°; N1-C2-C4-C5 36°; N7-C8-C9-C10 -145°; hydrogen bond N1-H···O6 2.24 Å	0.00
2	H12-N1-C2-O3 6°; N1-C2-C4-C5 44°; N7-C8-C9-C10 -24°; hydrogen bond N1-H···O6 2.27 Å	0.03
3	H12-N1-C2-O3 8°; N1-C2-C4-C5 52°; N7-C8-C9-C10 105°	2.12

**NC(=O)[C@H]1C(=O)N[C@@H]1[C@@H]1CO1**

conformer	shape	ΔE (kcal/mol)
1	H12-N1-C2-O3 5°; N1-C2-C4-C5 41°; N7-C8-C9-C10 156°; hydrogen bond N1-H···O6 2.26 Å	0.00
2	H12-N1-C2-O3 5°; N1-C2-C4-C5 44°; N7-C8-C9-C10 20°; hydrogen bond N1-H···O6 2.28 Å	0.65

**N#Cc1ccc(CN)nn1**

conformer	shape	ΔE (kcal/mol)
1	C5-C6-C7-N8 33°; C6-C7-N8-H15 -165°	0.00
2	C5-C6-C7-N8 131°; C6-C7-N8-H15 55°	0.86
3	C5-C6-C7-N8 179°; C6-C7-N8-H15 -57°	1.01

**CSC[C@H](C)NC(C)=O**

conformer	shape	ΔE (kcal/mol)
1	C1-S2-C3-C4 58°; S2-C3-C4-C5 172°; C3-C4-N6-C7 -161°; C4-N6-C7-C8 171°	0.00
2	C1-S2-C3-C4 -80°; S2-C3-C4-C5 -74°; C3-C4-N6-C7 -75°; C4-N6-C7-C8 179°	0.00
3	C1-S2-C3-C4 100°; S2-C3-C4-C5 65°; C3-C4-N6-C7 -73°; C4-N6-C7-C8 174°	0.39
4	C1-S2-C3-C4 -95°; S2-C3-C4-C5 63°; C3-C4-N6-C7 -78°; C4-N6-C7-C8 172°	0.71
5	C1-S2-C3-C4 161°; S2-C3-C4-C5 58°; C3-C4-N6-C7 -74°; C4-N6-C7-C8 173°	0.98

**C=CC/C=C\N[C@H](O)C=C**

conformer	shape	ΔE (kcal/mol)
1	C1-C2-C3-C4 120°; C2-C3-C4-C5 96°; C4-C5-N6-C7 141°; C5-N6-C7-O8 -69°; N6-C7-O8-H20 53°	0.00
2	C1-C2-C3-C4 8°; C2-C3-C4-C5 -114°; C4-C5-N6-C7 144°; C5-N6-C7-O8 -70°; N6-C7-O8-H20 50°	0.18
3	C1-C2-C3-C4 7°; C2-C3-C4-C5 -110°; C4-C5-N6-C7 147°; C5-N6-C7-O8 -74°; N6-C7-O8-H20 55°	0.43
4	C1-C2-C3-C4 1°; C2-C3-C4-C5 94°; C4-C5-N6-C7 -161°; C5-N6-C7-O8 -145°; N6-C7-O8-H20 48°	0.50
5	C1-C2-C3-C4 -121°; C2-C3-C4-C5 -99°; C4-C5-N6-C7 -143°; C5-N6-C7-O8 -161°; N6-C7-O8-H20 46°	1.34